## Enthalpies of isomers, calculated (isolated molecules, 298.15 K)

### C5H7BrO2S (±0.19 kcal/mol)

isomer            enthalpy above the lowest of these (kcal/mol)
CS/C=C/C(=O)OCBr  0.0
CS/C=C\C(=O)OCBr  1.7

### C9H13BrNP (±0.5 kcal/mol)

isomer                    enthalpy above the lowest of these (kcal/mol)
CP(C)[C@@H](Br)Cc1ccncc1  0.0
CNC[P@@](C)c1cccc(Br)c1   11.0

### C9H14FNO2 (±0.6 kcal/mol)

isomer                                   enthalpy above the lowest of these (kcal/mol)
O=C(O)[C@@H]1[C@@H]2CNCC[C@@H]2C[C@H]1F  0.0
C=C[C@@H](CF)OC/C=C\NC(C)=O              40.8

### C18H34N4O (±0.3 kcal/mol)

isomer                                                      enthalpy above the lowest of these (kcal/mol)
CN(C)[C@@]12CCN[C@@H]1CCN(CO[C@H]1CC[C@@H]3NCCC[C@@H]31)C2  0.0
CN(C)[C@@]12CCN[C@@H]1CCN(CO[C@@H]1CC[C@H]3NCCC[C@H]31)C2   2.8
CN(C)[C@@]12CCN[C@@H]1CCN(CO[C@H]1CC[C@H]3NCCC[C@@H]13)C2   3.3
CN(C)[C@@]12CCN[C@H]1CCN(CO[C@@H]1CC[C@H]3NCCC[C@@H]31)C2   13.8

### C3H11N5O (±0.19 kcal/mol)

isomer                   enthalpy above the lowest of these (kcal/mol)
NN[C@@H]1CN[C@H](NO)N1   0.0
NN[C@@H]1CN[C@@H](NO)N1  2.2

### C11H11BClN7O2 (±0.3 kcal/mol)

isomer                                                 enthalpy above the lowest of these (kcal/mol)
C#Cn1nnc2c1[C@@H]([C@@H](Nc1ncnc(C)n1)B(O)O)[C@H]2Cl   0.0
C#Cn1nnc2c1[C@@H]([C@@H](Nc1ncnc(C)n1)B(O)O)[C@@H]2Cl  0.3
C#Cn1nnc2c1[C@@H]([C@H](Nc1ncnc(C)n1)B(O)O)[C@@H]2Cl   0.4
C#Cn1nnc2c1[C@@H]([C@H](Nc1ncnc(C)n1)B(O)O)[C@H]2Cl    0.5

### C13H23NO3 (±0.3 kcal/mol)

isomer                                    enthalpy above the lowest of these (kcal/mol)
C[C@@H]1CCCC[C@@H]1NC(=O)[C@]1(O)CCCCO1   0.0
C[C@@H]1CCCC[C@@H]1NC(=O)[C@@]1(O)CCCCO1  2.1

### C12H27NOSSi (±0.3 kcal/mol)

isomer                                 enthalpy above the lowest of these (kcal/mol)
C[C@@H](CS[C@@H]1CCOC1)C[Si](C)(C)CCN  0.0
C[C@@H](CS[C@H]1CCOC1)C[Si](C)(C)CCN   1.7